Relaxed molecules, calculated positions (nm). Atoms in the order of the SMILES, hydrogens last

**C#CC/C=C\[C@@H]1C[C@@H]1CN**

23
C#CC/C=C\[C@@H]1C[C@@H]1CN
C -0.0296 -0.2041 -0.2934
C 0.0614 -0.1563 -0.2305
C 0.1691 -0.0990 -0.1492
C 0.1481 -0.1300 -0.0034
C 0.1057 -0.0428 0.0884
C 0.0760 0.1003 0.0647
C 0.0337 0.1870 0.1807
C -0.0669 0.1505 0.0759
C -0.1783 0.0533 0.1054
N -0.2242 -0.0251 -0.0088
H -0.1093 -0.2460 -0.3497
H 0.2644 -0.1399 -0.1831
H 0.1725 0.0085 -0.1661
H 0.1648 -0.2329 0.0259
H 0.0905 -0.0796 0.1892
H 0.1357 0.1491 -0.0110
H 0.0703 0.2884 0.1849
H 0.0248 0.1377 0.2766
H -0.0928 0.2288 0.0056
H -0.1467 -0.0159 0.1834
H -0.2640 0.1078 0.1455
H -0.1464 -0.0757 -0.0494
H -0.2591 0.0362 -0.0812

**O=C=C(CC(F)(F)F)C1CC1**

18
O=C=C(CC(F)(F)F)C1CC1
O -0.0619 0.2916 -0.0846
C -0.0281 0.1841 -0.0562
C 0.0064 0.0604 -0.0260
C 0.1368 0.0049 -0.0756
C 0.2446 0.0019 0.0301
F 0.2079 -0.0698 0.1372
F 0.3566 -0.0534 -0.0179
F 0.2758 0.1243 0.0732
C -0.0860 -0.0198 0.0589
C -0.2346 -0.0059 0.0413
C -0.1653 -0.1304 -0.0057
H 0.1226 -0.0978 -0.1096
H 0.1765 0.0627 -0.1588
H -0.0517 -0.0392 0.1597
H -0.2959 -0.0119 0.1299
H -0.2700 0.0630 -0.0340
H -0.1799 -0.2213 0.0506
H -0.1538 -0.1432 -0.1124